## Electron affinities of radicals (computed, gas phase, 298.15 K, ±0.6 kcal/mol)

{"radical": "CC(C)(C)CNS(=O)(=O)[CH]c1ccccc1", "anion": "CC(C)(C)CNS(=O)(=O)[CH-]c1ccccc1", "electron_affinity_kcal_per_mol": 53.4}
{"radical": "CC(C)(C)C[N]S(=O)(=O)Cc1ccccc1", "anion": "CC(C)(C)C[N-]S(=O)(=O)Cc1ccccc1", "electron_affinity_kcal_per_mol": 71.3}